**Deprotonation enthalpies, computed (gas phase, 298.15 K, ±0.6 kcal/mol)**

NS(=O)(=O)C1(C(=O)c2ccon2)CCCCO1

ion formed,atom,deprotonation enthalpy (kcal/mol)
[NH-]S(=O)(=O)C1(C(=O)c2ccon2)CCCCO1,N,334.3

O=[N+]([O-])COCC(F)(F)F

ion formed,atom,deprotonation enthalpy (kcal/mol)
O=[N+]([O-])[CH-]OCC(F)(F)F,C,348.1

O=C(NCCO)c1cccc(C2CC2)c1

ion formed,atom,deprotonation enthalpy (kcal/mol)
O=C([N-]CCO)c1cccc(C2CC2)c1,N,344.2
O=C(NCC[O-])c1cccc(C2CC2)c1,O,358.0

NC(C=O)C(=O)OCC(=O)O

ion formed,atom,deprotonation enthalpy (kcal/mol)
N[C-](C=O)C(=O)OCC(=O)O,C,324.1
NC(C=O)C(=O)OCC(=O)[O-],O,327.7
NC(C=O)C(=O)O[CH-]C(=O)O,C,355.6

CSCC(=O)c1cccc(C(C)(C)C)c1

ion formed,atom,deprotonation enthalpy (kcal/mol)
CS[CH-]C(=O)c1cccc(C(C)(C)C)c1,C,351.7

CC(=O)CC(C)OC(=O)CCl

ion formed,atom,deprotonation enthalpy (kcal/mol)
CC(=O)[CH-]C(C)OC(=O)CCl,C,349.7
CC(=O)CC(C)OC(=O)[CH-]Cl,C,354.8
[CH2-]C(=O)CC(C)OC(=O)CCl,C,358.2

C#CC(S)NC(=O)c1ccccc1

ion formed,atom,deprotonation enthalpy (kcal/mol)
C#CC([S-])NC(=O)c1ccccc1,S,338.2
C#CC(S)[N-]C(=O)c1ccccc1,N,340.2
[C-]#CC(S)NC(=O)c1ccccc1,C,363.4

NCc1cccc(C(F)(F)F)c1

ion formed,atom,deprotonation enthalpy (kcal/mol)
[NH-]Cc1cccc(C(F)(F)F)c1,N,384.6